A relaxed molecule, calculated positions (Å). Atoms in no particular order

atom x y z
H1 -0.447 0.534 -3.151
C2 0.122 -0.475 2.896
H3 -1.515 2.191 0.451
C4 2.234 -0.120 -0.687
H5 0.340 0.173 3.724
C6 -0.494 0.283 -1.275
O7 -0.559 0.090 1.863
H8 -1.738 -1.389 -0.861
H9 -1.597 2.611 -1.286
C10 -0.746 -0.885 0.928
H11 0.887 -2.469 3.292
C12 0.372 -1.782 2.645
H13 -2.300 0.112 -0.140
S14 0.978 -0.798 -1.765
H15 1.943 -0.287 0.350
O16 -1.147 0.495 -2.468
H17 3.145 -0.665 -0.919
C18 -0.198 -2.051 1.358
H19 -0.374 3.360 -0.236
O20 1.269 -0.297 -3.144
C21 -0.937 2.453 -0.435
O22 0.031 1.449 -0.726
H23 2.339 0.938 -0.900
C24 -1.413 -0.493 -0.337
H25 -0.198 -2.982 0.821

Bonds of each atom but hydrogen, with their lengths:
C2: H5 1.074, O7 1.360, C12 1.354
C4: S14 1.789, H15 1.090, H17 1.087, H23 1.084
C6: S14 1.891, O16 1.376, O22 1.392, C24 1.525
O7: C2 1.360, C10 1.364
C10: O7 1.364, C18 1.358, C24 1.483
C12: C2 1.354, H11 1.075, C18 1.433
S14: C4 1.789, C6 1.891, O20 1.496
O16: H1 0.979, C6 1.376
C18: C10 1.358, C12 1.433, H25 1.075
O20: S14 1.496
C21: H3 1.090, H9 1.088, H19 1.086, O22 1.425
O22: C6 1.392, C21 1.425
C24: C6 1.525, H8 1.088, C10 1.483, H13 1.092

Double bond: S14=O20
Aromatic bonds: C2:O7, C2:C12, O7:C10, C10:C18, C12:C18

SMILES: CO[C@](O)(Cc1ccco1)[S@](C)=O

Atoms in the order of the SMILES: C21, O22, C6, O16, C24, C10, C18, C12, C2, O7, S14, C4, O20